Calculated proton affinities (gas phase, 298.15 K, ±0.03 eV)

C=C(Cc1sc(CO)cc1C(O)=NO)[N+](=O)[O-]:

ion formed: atom | proton affinity (eV)
- C=C(Cc1sc(CO)cc1C(O)=[NH+]O)[N+](=O)[O-]: N | 9.484
- C=C(Cc1sc(CO)cc1C(O)=N[OH2+])[N+](=O)[O-]: O | 8.288

COC(=O)c1c(N(C)C[N+](=O)[O-])[nH]c2ncccc12:

- COC(=O)c1c(N(C)C[N+](=O)[O-])[nH]c2[nH+]cccc12: N | 9.742
- COC(=[OH+])c1c(N(C)C[N+](=O)[O-])[nH]c2ncccc12: O | 9.262
- COC(=O)c1c([NH+](C)C[N+](=O)[O-])[nH]c2ncccc12: N | 9.101
- C[OH+]C(=O)c1c(N(C)C[N+](=O)[O-])[nH]c2ncccc12: O | 8.497

C#CCC=NN:

- C#CCC=[NH+]N: N | 9.315
- C#CCC=N[NH3+]: N | 9.036

C[Si](C)(C)C(=O)Cc1ccncc1:

- C[Si](C)(C)C(=O)Cc1cc[nH+]cc1: N | 9.953
- C[Si](C)(C)C(=[OH+])Cc1ccncc1: O | 8.888

CC(C)c1cc(C#N)cc(Cc2ccccc2)c1:

- CC(C)c1cc(C#[NH+])cc(Cc2ccccc2)c1: N | 8.686

COCCCCOC(F)(F)F:

- C[OH+]CCCCOC(F)(F)F: O | 8.895

CC(=O)C1CCCC1Cc1ccccc1:

- CC(=[OH+])C1CCCC1Cc1ccccc1: O | 9.224

COC=NCC(F)F:

- COC=[NH+]CC(F)F: N | 9.408
- C[OH+]C=NCC(F)F: O | 7.773